Enthalpies of isomers, calculated (isolated molecules, 298.15 K)

**C4H10O2SSi (±1.5 kJ/mol)**

isomer: ΔH relative to the lowest isomer listed (kJ/mol)
C[S@](=O)/C=C/OC[SiH3]: 238.3
COCC(=S)OC[SiH3]: 178.0
C[S@](=O)[C@H](C=O)C[SiH3]: 153.3
C=CS(=O)(=O)CC[SiH3]: 146.0
C[S@](=O)C[C@@H]([SiH3])C=O: 143.2
C[S@](=O)/C=C(\O)C[SiH3]: 136.2
C/C([SiH3])=C/S(C)(=O)=O: 132.5
CS(=O)(=O)/C=C/C[SiH3]: 130.2
C[S@](=O)CC(=O)C[SiH3]: 116.7
CSCC(=O)OC[SiH3]: 56.2
O=C(C[SiH3])SCCO: 38.4
CSC[C@H]([SiH3])C(=O)O: 0.0

**C9H8N4 (±1 kJ/mol)**

C(=N/c1ccccc1)/c1ncn[nH]1: 13.5
C(=N\c1ccccc1)/c1ncn[nH]1: 0.0

**C6H8O3S (±1.9 kJ/mol)**

COC(=O)C1=C[C@H]1[S@](C)=O: 298.7
C=CCC(=C=O)S(C)(=O)=O: 170.0
CC(=O)CC(=C=O)[S@](C)=O: 157.8
CSCC(=C=O)OC(C)=O: 97.4
CS/C=C/C(=O)CC(=O)O: 0.0

**C15H17N3O (±1.2 kJ/mol)**

NN[C@@H]1C[C@@H](C(=O)Nc2ccc3ccccc3c2)C1: 0.6
NN[C@@H]1C[C@H](C(=O)Nc2ccc3ccccc3c2)C1: 0.0

**C15H16BClFN3O2S (±1.4 kJ/mol)**

C[C@H]1c2ccc(F)cc2C(C)(C)[C@@]1(/N=N\c1nc(Cl)cs1)B(O)O: 60.5
C[C@H]1c2ccc(F)cc2C(C)(C)[C@]1(/N=N\c1nc(Cl)cs1)B(O)O: 52.0
C[C@H]1c2ccc(F)cc2C(C)(C)[C@@]1(/N=N/c1nc(Cl)cs1)B(O)O: 4.8
C[C@H]1c2ccc(F)cc2C(C)(C)[C@]1(/N=N/c1nc(Cl)cs1)B(O)O: 0.0

**C14H13NO (±3 kJ/mol)**

C#Cc1c(OC)cc2cccnc2c1CC: 244.9
N#Cc1ccc(CCCc2ccco2)cc1: 137.3
NC(=O)c1ccc(Cc2ccccc2)cc1: 0.0

**C13H14 (±1 kJ/mol)**

CC#C/C=C\c1cccc(CC)c1: 1.1
CC#C/C=C/c1cccc(CC)c1: 0.0

**C11H11NO (±2 kJ/mol)**

C#CC/C(=N/C)Oc1ccccc1: 202.1
C=CC[C@H](C#N)Oc1ccccc1: 92.7
N#Cc1ccc(CC[C@H]2CO2)cc1: 89.4
C=C[C@H](C#N)COc1ccccc1: 85.6
Cc1ccc([C@H](C#N)CC=O)cc1: 0.0